# Isomers of C6H8N2S2 (calculated, gas phase, 298.15 K, machine-learned potential, ±1.9 kJ/mol)

isomer           ΔH relative to the lowest isomer listed (kJ/mol)
N#CCCSSCCC#N     35
CSc1cnc(SC)cn1   35
CSc1cnc(SC)nc1   28
CNC(=S)Nc1cccs1  14
CSc1ccnc(SC)n1   0